Computed proton affinities (isolated molecules, 298.15 K, machine-learned potential, ±1.8 kJ/mol)

CC(CC[N+](=O)[O-])N(C)C

ion formed: atom | proton affinity (kJ/mol)
- CC(CC[N+](=O)[O-])[NH+](C)C: N | 966.4

S=CS

- SC=[SH+]: S | 806.9
- S=C[SH2+]: S | 704.3